# Vibrations of CC(=O)N1CCC(CO)CC1, C8H15NO2 (calculated, gas phase, harmonic)

Frequencies (harmonic, cm-1): 20, 94, 100, 138, 183, 199, 216, 262, 326, 338, 373, 448, 450, 458, 502, 577, 596, 610, 726, 813, 828, 911, 958, 973, 982, 1004, 1010, 1056, 1065, 1073, 1118, 1128, 1148, 1188, 1215, 1232, 1278, 1295, 1308, 1325, 1345, 1374, 1378, 1394, 1401, 1407, 1412, 1421, 1475, 1482, 1488, 1494, 1496, 1500, 1513, 1518, 1720, 2976, 3012, 3014, 3020, 3025, 3029, 3050, 3078, 3088, 3098, 3122, 3150, 3151, 3171, 3844
Zero-point energy: 144.6 kcal/mol
Entropy at 298.15 K (vibrations below 60 cm^-1 counted as 60): 435.2 J/(mol K)
Rotational constants (GHz): 2.377, 0.597, 0.531